Isomers of C6H9NO3 (calculated, isolated molecules, 298.15 K, machine-learned potential, ±0.2 kcal/mol)

isomer: ΔH relative to the lowest isomer listed (kcal/mol)
O=C(O)C[C@@H]1N[C@H]1[C@H]1CO1: 0.0
O=C(O)C[C@@H]1N[C@H]1[C@@H]1CO1: 0.3
O=C(O)C[C@@H]1N[C@@H]1[C@@H]1CO1: 1.8
O=C(O)C[C@@H]1N[C@@H]1[C@H]1CO1: 2.3